**Vibrations, computed (gas phase, harmonic)**

CO[C@@H](O)/C=C/C(=O)c1ccncc1, C10H11NO3

Frequencies (harmonic, cm-1): 23, 30, 63, 85, 110, 137, 160, 188, 216, 256, 296, 346, 374, 382, 426, 450, 531, 578, 612, 674, 688, 708, 758, 828, 864, 884, 895, 936, 988, 1007, 1009, 1016, 1044, 1066, 1087, 1093, 1108, 1163, 1188, 1220, 1237, 1245, 1258, 1280, 1313, 1330, 1366, 1402, 1436, 1440, 1482, 1499, 1523, 1528, 1605, 1641, 1689, 1732, 3021, 3023, 3102, 3157, 3178, 3183, 3184, 3209, 3218, 3228, 3807
Zero-point energy: 124.1 kcal/mol
Entropy at 298.15 K (vibrations below 60 cm^-1 counted as 60): 488.0 J/(mol K)
Rotational constants (GHz): 1.628, 0.287, 0.248

CO[C@@H](O)/C=C\C(=O)c1ccncc1, C10H11NO3

Frequencies (harmonic, cm-1): 26, 40, 89, 102, 125, 155, 160, 201, 248, 285, 322, 378, 384, 436, 461, 503, 532, 546, 586, 674, 699, 716, 754, 794, 838, 877, 894, 988, 1004, 1005, 1009, 1010, 1035, 1050, 1088, 1101, 1110, 1157, 1187, 1211, 1237, 1242, 1256, 1273, 1323, 1353, 1373, 1406, 1438, 1453, 1486, 1497, 1523, 1528, 1605, 1641, 1666, 1712, 2977, 3018, 3107, 3157, 3178, 3180, 3183, 3198, 3210, 3217, 3754
Zero-point energy: 124.3 kcal/mol
Entropy at 298.15 K (vibrations below 60 cm^-1 counted as 60): 475.2 J/(mol K)
Rotational constants (GHz): 2.232, 0.281, 0.263

C=CO[C@@H](/C=C\CCl)OC(F)(F)F, C7H8ClF3O2

Frequencies (harmonic, cm-1): 24, 29, 47, 80, 97, 142, 148, 183, 213, 263, 302, 373, 400, 453, 465, 522, 561, 614, 629, 644, 702, 714, 737, 805, 865, 890, 927, 966, 988, 998, 1008, 1027, 1098, 1142, 1174, 1209, 1229, 1259, 1276, 1290, 1321, 1363, 1373, 1398, 1449, 1458, 1500, 1688, 1726, 3092, 3103, 3164, 3178, 3189, 3197, 3228, 3285
Zero-point energy: 93.2 kcal/mol
Entropy at 298.15 K (vibrations below 60 cm^-1 counted as 60): 485.9 J/(mol K)
Rotational constants (GHz): 0.834, 0.452, 0.357